Conformers, computed (gas phase, atoms numbered as in the SMILES, hydrogens last, ±0.004 eV)

COC(=O)/C=C/C=C\C=C\Oc1ccccc1:

conformer  shape                                                                                        relative energy (eV)
1          C1-O2-C3-O4 0°; O2-C3-C5-C6 179°; C5-C6-C7-C8 180°; C7-C8-C9-C10 -180°; C9-C10-O11-C12 158°  0.000
2          C1-O2-C3-O4 0°; O2-C3-C5-C6 1°; C5-C6-C7-C8 -180°; C7-C8-C9-C10 179°; C9-C10-O11-C12 -157°   0.027
3          C1-O2-C3-O4 0°; O2-C3-C5-C6 -1°; C5-C6-C7-C8 178°; C7-C8-C9-C10 -179°; C9-C10-O11-C12 -3°    0.035
4          C1-O2-C3-O4 0°; O2-C3-C5-C6 175°; C5-C6-C7-C8 -166°; C7-C8-C9-C10 39°; C9-C10-O11-C12 159°   0.071
5          C1-O2-C3-O4 -1°; O2-C3-C5-C6 -4°; C5-C6-C7-C8 -166°; C7-C8-C9-C10 40°; C9-C10-O11-C12 160°   0.115

COC(=O)/C=C/C=C/C=C/[SiH3]:

conformer  shape                                                                    relative energy (eV)
1          C1-O2-C3-O4 0°; O2-C3-C5-C6 -180°; C5-C6-C7-C8 180°; C7-C8-C9-C10 -180°  0.000
2          C1-O2-C3-O4 0°; O2-C3-C5-C6 0°; C5-C6-C7-C8 180°; C7-C8-C9-C10 -180°     0.028
3          C1-O2-C3-O4 0°; O2-C3-C5-C6 -179°; C5-C6-C7-C8 -179°; C7-C8-C9-C10 25°   0.133
4          C1-O2-C3-O4 -1°; O2-C3-C5-C6 -1°; C5-C6-C7-C8 179°; C7-C8-C9-C10 -26°    0.162
5          C1-O2-C3-O4 0°; O2-C3-C5-C6 0°; C5-C6-C7-C8 23°; C7-C8-C9-C10 -180°      0.166

COC(=O)/C=C/C=C/C=C\[SiH3]:

conformer  shape                                                                     relative energy (eV)
1          C1-O2-C3-O4 0°; O2-C3-C5-C6 -180°; C5-C6-C7-C8 -180°; C7-C8-C9-C10 -178°  0.000
2          C1-O2-C3-O4 0°; O2-C3-C5-C6 0°; C5-C6-C7-C8 180°; C7-C8-C9-C10 179°       0.026
3          C1-O2-C3-O4 0°; O2-C3-C5-C6 -179°; C5-C6-C7-C8 -179°; C7-C8-C9-C10 37°    0.123
4          C1-O2-C3-O4 0°; O2-C3-C5-C6 -179°; C5-C6-C7-C8 -20°; C7-C8-C9-C10 178°    0.131
5          C1-O2-C3-O4 0°; O2-C3-C5-C6 -3°; C5-C6-C7-C8 21°; C7-C8-C9-C10 -179°      0.162

COC(=O)/C=C/C=C\C=C/[SiH3]:

conformer  shape                                                                  relative energy (eV)
1          C1-O2-C3-O4 0°; O2-C3-C5-C6 180°; C5-C6-C7-C8 180°; C7-C8-C9-C10 179°  0.000
2          C1-O2-C3-O4 0°; O2-C3-C5-C6 0°; C5-C6-C7-C8 -180°; C7-C8-C9-C10 178°   0.030
3          C1-O2-C3-O4 0°; O2-C3-C5-C6 180°; C5-C6-C7-C8 -173°; C7-C8-C9-C10 50°  0.109
4          C1-O2-C3-O4 0°; O2-C3-C5-C6 -1°; C5-C6-C7-C8 -173°; C7-C8-C9-C10 51°   0.130
5          C1-O2-C3-O4 0°; O2-C3-C5-C6 179°; C5-C6-C7-C8 -38°; C7-C8-C9-C10 171°  0.142

COC(=O)/C=C/C=C\C=C\[SiH3]:

conformer  shape                                                                    relative energy (eV)
1          C1-O2-C3-O4 0°; O2-C3-C5-C6 -180°; C5-C6-C7-C8 -180°; C7-C8-C9-C10 180°  0.000
2          C1-O2-C3-O4 0°; O2-C3-C5-C6 0°; C5-C6-C7-C8 180°; C7-C8-C9-C10 -180°     0.028
3          C1-O2-C3-O4 0°; O2-C3-C5-C6 178°; C5-C6-C7-C8 -174°; C7-C8-C9-C10 40°    0.138
4          C1-O2-C3-O4 0°; O2-C3-C5-C6 179°; C5-C6-C7-C8 -39°; C7-C8-C9-C10 174°    0.147

COC(=O)/C=C/C=C/C=C\c1ccc(Cl)cc1:

conformer  shape                                                                                        relative energy (eV)
1          C1-O2-C3-O4 0°; O2-C3-C5-C6 -179°; C5-C6-C7-C8 180°; C7-C8-C9-C10 175°; C9-C10-C11-C12 -41°  0.000
2          C1-O2-C3-O4 0°; O2-C3-C5-C6 -1°; C5-C6-C7-C8 180°; C7-C8-C9-C10 -176°; C9-C10-C11-C12 -142°  0.026
3          C1-O2-C3-O4 0°; O2-C3-C5-C6 -179°; C5-C6-C7-C8 180°; C7-C8-C9-C10 36°; C9-C10-C11-C12 44°    0.168